Calculated deprotonation enthalpies of FC(F)(F)c1ncccc1S (gas phase, 298.15 K, machine-learned potential, ±0.5 kcal/mol)

| ion formed | atom | deprotonation enthalpy (kcal/mol) |
| --- | --- | --- |
| FC(F)(F)c1ncccc1[S-] | S | 328.1 |